Fish of single atoms of C and H, C6H8, computed

Start (Å):
C 2.28 0.62 0.00
H 1.23 0.98 0.01
H 0.21 1.50 0.04
C -0.83 1.07 0.06
H -1.66 0.25 0.03
H -2.42 -0.44 -0.15
H -3.18 -1.10 0.02
C -3.37 0.01 0.02
H -3.21 1.18 0.04
C -2.46 0.40 0.05
C -0.70 -1.04 -0.05
H 0.13 -1.52 0.16
C 1.13 -1.09 -0.05
H 2.27 -0.43 -0.02

Relaxed: 2 C2H3 and C2H2
Energy released: 37.1 eV, ±2%

Relaxed positions (Å):
C 3.17 -0.75 0.32
H 2.74 0.18 0.69
H -0.58 1.92 1.16
C -0.63 1.12 0.44
H -1.69 0.65 0.13
H -3.81 -0.79 -0.94
H -4.41 -0.72 0.81
C -4.21 -0.20 -0.12
H -4.32 1.83 -1.03
C -4.42 1.09 -0.25
C -0.53 0.19 -0.40
H 1.46 -1.61 -0.79
C 2.46 -1.57 -0.41
H 4.21 -0.94 0.57


Stick-man of single atoms of C, Cl and Mg, C7Cl6Mg6

Start (Å):
C (2.12, -0.06, 0.00); Mg (-1.04, 1.87, -0.03); C (-2.20, 0.08, -0.03); Cl (-1.08, -1.89, -0.02); Mg (1.08, -1.99, 0.03); C (-0.01, -4.42, 0.01); Cl (0.13, -6.56, 0.11); Mg (0.00, -8.79, 0.07); C (-5.22, -1.08, 0.01); Cl (-3.21, -2.37, 0.05); Mg (-1.35, -3.66, 0.01); C (2.95, -4.05, -0.02); Cl (5.24, -3.69, -0.09); Mg (-3.67, -14.56, -0.01); C (-2.68, -13.17, 0.01); Cl (-1.62, -11.36, -0.01); Mg (1.54, -11.38, -0.09); C (2.64, -12.98, -0.06); Cl (3.69, -14.69, 0.07)

Relaxed: C5Cl4Mg4 and C2Cl2Mg2
Energy released: 4153 kJ/mol, ±2%

Relaxed positions (Å):
C 3.83 -3.07 -0.12
Mg -0.97 -0.25 -0.20
C -2.96 -0.30 -0.12
Cl 1.28 -0.37 -0.27
Mg 1.82 -2.78 -0.10
C -0.04 -3.79 0.01
Cl 0.39 -5.58 0.08
Mg -1.50 -7.14 0.14
C -2.76 -1.54 -0.06
Cl -3.26 -5.56 0.13
Mg -2.13 -3.51 0.04
C 5.04 -3.25 -0.14
Cl 6.67 -3.50 -0.17
Mg -1.37 -14.78 0.07
C -1.90 -12.73 0.10
Cl -3.36 -11.66 0.06
Mg -1.37 -9.94 0.16
C -0.79 -11.97 0.17
Cl 0.67 -13.02 0.22

Heated to 2200 K, 1.5 ps at each temperature: C5Cl5Mg5 and C2ClMg


Table of single atoms of H, O and Si, Si8H6O7

Start (Å):
Si (-2.82, -1.91, 0.07); O (-1.37, -1.78, 0.02); Si (1.08, -1.82, -0.04); O (2.62, -1.88, 0.05); H (2.87, -0.81, 0.01); Si (2.82, 0.52, 0.00); O (2.81, 1.79, -0.08); H (1.53, 1.87, 0.02); Si (0.08, 1.99, -0.05); O (-1.18, 1.81, 0.00); H (-2.55, 1.91, -0.01); Si (-2.71, 0.75, 0.07); O (-2.71, -0.57, -0.00); H (-2.79, -1.83, -1.38); Si (-2.84, -1.80, -2.82); O (-2.76, 1.83, -1.39); H (-2.83, 1.92, -2.90); Si (2.81, -1.81, -1.36); O (2.76, -1.88, -2.76); H (2.84, 1.89, -1.31); Si (2.65, 1.83, -2.81)

Relaxed: Si8H6O7
Energy released: 54.2 eV, ±2%